Conformers of C#C[C@H](C=C)C[C@H](C=C)Cc1ccccc1 (calculated, gas phase, atoms numbered as in the SMILES, hydrogens last, ±0.4 kJ/mol)

conformer	shape	energy above the lowest (kJ/mol)
1	C2-C3-C4-C5 125°; C2-C3-C6-C7 -60°; C3-C6-C7-C8 -64°; C6-C7-C8-C9 115°; C6-C7-C10-C11 -63°	0.0
2	C2-C3-C4-C5 124°; C2-C3-C6-C7 -61°; C3-C6-C7-C8 -63°; C6-C7-C8-C9 117°; C6-C7-C10-C11 62°	2.1
3	C2-C3-C4-C5 -125°; C2-C3-C6-C7 -60°; C3-C6-C7-C8 -63°; C6-C7-C8-C9 117°; C6-C7-C10-C11 -63°	2.7
4	C2-C3-C4-C5 120°; C2-C3-C6-C7 179°; C3-C6-C7-C8 -175°; C6-C7-C8-C9 120°; C6-C7-C10-C11 -173°	4.9
5	C2-C3-C4-C5 -124°; C2-C3-C6-C7 -61°; C3-C6-C7-C8 -69°; C6-C7-C8-C9 -14°; C6-C7-C10-C11 -62°	7.8